## Reaction enthalpies from bond strengths (calculated, isolated molecules, 298.15 K, bond dissociation enthalpies in kcal/mol, from a machine-learned potential, ±0.5 kcal/mol)

C=NCCC#N + chlorine (ClCl) → C=NCCl + N#CCCl; broken C-C in C=NCCC#N 71.4, Cl-Cl in chlorine (ClCl) 57.8; formed C-Cl in C=NCCl 70.5, C-Cl in N#CCCl 71.1; ΔH 129.2 - 141.6 = -12.4 kcal/mol

O=C(O)CCSCCO + hydrogen fluoride (F) → O=C(O)CCSCCF + water (O); broken C-O in O=C(O)CCSCCO 94.7, F-H in hydrogen fluoride (F) 136.3; formed C-F in O=C(O)CCSCCF 111.9, O-H in water (O) 118.6; ΔH 231.0 - 230.5 = 0.5 kcal/mol

NN1CCN(Cl)CC1 + hydrogen sulfide (S) → SN1CCN(Cl)CC1 + ammonia (N); broken N-N in NN1CCN(Cl)CC1 64.5, S-H in hydrogen sulfide (S) 90.9; formed N-S in SN1CCN(Cl)CC1 61.9, N-H in ammonia (N) 107.2; ΔH 155.4 - 169.1 = -13.7 kcal/mol

C#CC(CN)CO + methane (C) → methylamine (CN) + C#CC(C)CO; broken N-C in C#CC(CN)CO 88.0, C-H in methane (C) 104.7; formed N-C in methylamine (CN) 84.2, C-H in C#CC(C)CO 102.6; ΔH 192.7 - 186.8 = 5.9 kcal/mol

ClC1CCCCNC1 + chlorine (ClCl) → hydrogen chloride (Cl) + ClC1CCC(Cl)CNC1; broken H-C in ClC1CCCCNC1 96.8, Cl-Cl in chlorine (ClCl) 57.8; formed H-Cl in hydrogen chloride (Cl) 103.0, C-Cl in ClC1CCC(Cl)CNC1 83.8; ΔH 154.6 - 186.8 = -32.2 kcal/mol

NC(=S)CF + hydrogen fluoride (F) → NF + FCC=S; broken N-C in NC(=S)CF 100.4, F-H in hydrogen fluoride (F) 136.3; formed N-F in NF 69.7, C-H in FCC=S 90.6; ΔH 236.7 - 160.3 = 76.4 kcal/mol

O=[N+]([O-])CPCl + chloromethane (CCl) → methane (C) + O=[N+]([O-])C(Cl)PCl; broken H-C in O=[N+]([O-])CPCl 94.8, C-Cl in chloromethane (CCl) 83.6; formed H-C in methane (C) 104.7, C-Cl in O=[N+]([O-])C(Cl)PCl 72.7; ΔH 178.4 - 177.4 = 1.0 kcal/mol